## Isomers of C9H12O2 (calculated, isolated molecules, 298.15 K, ±2 kJ/mol)

isomer: enthalpy above the lowest of these (kJ/mol)
CC[C@H]1C=C[C@@H](C(=O)O)C=C1: 0.0
CO/C=C/C=C/C=C/C(C)=O: 144.5
C#CC[C@@H]1CC[C@H]1OC(C)=O: 171.5
C=C[C@@H](O)OC/C=C\C#CC: 275.0